## Electron affinities of radicals (calculated, isolated molecules, 298.15 K, ±0.02 eV)

| radical | anion | electron affinity (eV) |
| --- | --- | --- |
| C[N]C(=O)CCF | C[N-]C(=O)CCF | 2.882 |
| [O]CC1COC(CO)C1 | [O-]CC1COC(CO)C1 | 2.723 |
| [O]CC1CC(CO)CO1 | [O-]CC1CC(CO)CO1 | 2.804 |
| N#C[C](C[SiH3])C(N)=O | N#C[C-](C[SiH3])C(N)=O | 2.732 |